Isomers, computed (isolated molecules, 298.15 K):

C5H12N2O (±0.8 kJ/mol)

isomer: enthalpy above the lowest of these (kJ/mol)
NCC/N=C/CCO: 0
NCC/N=C\CCO: 17

C13H17N (±1 kJ/mol)

c1cc2c(cn1)CC[C@H]1CCCC[C@H]21: 0
c1cc2c(cn1)CC[C@H]1CCCC[C@@H]21: 3

C5H9NO4 (±1.9 kJ/mol)

N[C@H](C=O)C(=O)OCCO: 0
CO[C@H](N)C(=O)OCC=O: 42

C6H10F3N (±1.9 kJ/mol)

FC(F)(F)NC1CCCC1: 0
FC(F)(F)[C@H]1CCCNC1: 1
FC(F)(F)C[C@H]1CCNC1: 24

C6H9N3O2 (±2 kJ/mol)

CC(=O)NCNC(=O)CC#N: 0
CC(=O)NCC(=O)NCC#N: 15
CN(CC#N)C(=O)CC(N)=O: 32
N#CCCC(=O)O/N=C/CN: 243
N#CC/C=N/OC(=O)CCN: 250

C15H18BN3O3S (±1.4 kJ/mol)

COC1(/C=N/c2c(B(O)OCSC)nnc3ccccc23)CC1: 0
COC1(/C=N\c2c(B(O)OCSC)nnc3ccccc23)CC1: 22

C11H17OP (±1 kJ/mol)

CP(C)[C@H]1CC[C@@H](c2ccco2)C1: 0
CP(C)[C@H]1CC[C@H](c2ccco2)C1: 0

C11H10F3NO (±3 kJ/mol)

Cc1ccc([C@H]2NC(=O)[C@@H]2C(F)(F)F)cc1: 0
O=C1[C@H](c2ccncc2)CC[C@H]1C(F)(F)F: 3
N#CCCOCc1ccc(C(F)(F)F)cc1: 58
C=CC[C@H](N=O)c1ccc(C(F)(F)F)cc1: 266